# Tautomeric equilibria, computed (gas phase, 298.15 K, machine-learned potential, ±1.4 kJ/mol)

tautomer A	tautomer B	ΔH (A to B) (kJ/mol)	ΔG (A to B) (kJ/mol)
C#CCC(N)=CO	C#CCC(N)C=O	-19	-18
C#CCC(=N)CO	C#CCC(N)C=O	-13	-14
C#CC=C(N)CO	C#CCC(N)C=O	0	-2